Conformers (calculated, isolated molecules, atoms numbered as in the SMILES, hydrogens last, ±0.4 kJ/mol)

C=CCO[N+](=O)[O-]

conformer: shape, ΔE (kJ/mol)
1: C1-C2-C3-O4 120°; C2-C3-O4-N5 -78°; C3-O4-N5-O6 172°, 0.0
2: C1-C2-C3-O4 122°; C2-C3-O4-N5 176°; C3-O4-N5-O6 -178°, 0.5
3: C1-C2-C3-O4 116°; C2-C3-O4-N5 78°; C3-O4-N5-O6 2°, 0.9
4: C1-C2-C3-O4 5°; C2-C3-O4-N5 79°; C3-O4-N5-O6 9°, 1.4

O=C(CO)OCCc1ccccc1

1: O1-C2-C3-O4 -1°; C2-C3-O4-H16 1°; O1-C2-O5-C6 0°; C2-O5-C6-C7 81°; O5-C6-C7-C8 178°; hydrogen bond O4-H···O1 2.07 Å, 0.0
2: O1-C2-C3-O4 -5°; C2-C3-O4-H16 8°; O1-C2-O5-C6 -6°; C2-O5-C6-C7 -103°; O5-C6-C7-C8 60°; hydrogen bond O4-H···O1 2.08 Å, 1.2
3: O1-C2-C3-O4 -2°; C2-C3-O4-H16 2°; O1-C2-O5-C6 -1°; C2-O5-C6-C7 -172°; O5-C6-C7-C8 66°; hydrogen bond O4-H···O1 2.08 Å, 1.8
4: O1-C2-C3-O4 -1°; C2-C3-O4-H16 1°; O1-C2-O5-C6 -1°; C2-O5-C6-C7 -168°; O5-C6-C7-C8 66°; hydrogen bond O4-H···O1 2.08 Å, 1.9
5: O1-C2-C3-O4 -1°; C2-C3-O4-H16 1°; O1-C2-O5-C6 0°; C2-O5-C6-C7 177°; O5-C6-C7-C8 -180°; hydrogen bond O4-H···O1 2.07 Å, 1.9

NC(=O)CC(=O)/C=C\CC(=O)O

1: H13-N1-C2-O3 -7°; N1-C2-C4-C5 -26°; C2-C4-C5-O6 17°; C4-C5-C7-C8 -180°; C7-C8-C9-C10 179°; hydrogen bond N1-H···O6 1.96 Å, 0.0
2: H13-N1-C2-O3 166°; N1-C2-C4-C5 43°; C2-C4-C5-O6 -42°; C4-C5-C7-C8 178°; C7-C8-C9-C10 -178°; hydrogen bond N1-H···O6 2.01 Å, 0.0
3: H13-N1-C2-O3 -9°; N1-C2-C4-C5 -36°; C2-C4-C5-O6 30°; C4-C5-C7-C8 -172°; C7-C8-C9-C10 171°; hydrogen bond N1-H···O6 1.98 Å, 0.1
4: H13-N1-C2-O3 -165°; N1-C2-C4-C5 -43°; C2-C4-C5-O6 39°; C4-C5-C7-C8 -173°; C7-C8-C9-C10 64°; hydrogen bond N1-H···O6 2.01 Å, 4.2

C[Si](C)(C)C1(NS(=O)(=O)c2cc[nH]c2)CCOCOCC1

1: C1-Si2-C5-N6 161°; Si2-C5-N6-S7 51°; C5-N6-S7-O8 -45°; N6-S7-C10-C11 82°, 0.0
2: C1-Si2-C5-N6 -96°; Si2-C5-N6-S7 66°; C5-N6-S7-O8 86°; N6-S7-C10-C11 64°, 0.8
3: C1-Si2-C5-N6 44°; Si2-C5-N6-S7 66°; C5-N6-S7-O8 146°; N6-S7-C10-C11 -62°, 1.7
4: C1-Si2-C5-N6 -72°; Si2-C5-N6-S7 167°; C5-N6-S7-O8 26°; N6-S7-C10-C11 -58°, 8.2
5: C1-Si2-C5-N6 -66°; Si2-C5-N6-S7 -164°; C5-N6-S7-O8 -180°; N6-S7-C10-C11 -63°, 10.9

C=C(/C=C/OC)C(C)C

1: C1-C2-C3-C4 177°; C3-C4-O5-C6 0°; C1-C2-C7-C8 -20°, 0.0
2: C1-C2-C3-C4 -42°; C3-C4-O5-C6 -3°; C1-C2-C7-C8 120°, 5.1
3: C1-C2-C3-C4 -41°; C3-C4-O5-C6 -2°; C1-C2-C7-C8 -10°, 5.1
4: C1-C2-C3-C4 -180°; C3-C4-O5-C6 0°; C1-C2-C7-C8 116°, 7.5
5: C1-C2-C3-C4 -177°; C3-C4-O5-C6 166°; C1-C2-C7-C8 20°, 8.2

COC(=O)CNC(=O)[C@@H](N)CO

1: C1-O2-C3-O4 -1°; O2-C3-C5-N6 -175°; C3-C5-N6-C7 78°; C5-N6-C7-O8 12°; N6-C7-C9-N10 27°; hydrogen bond N6-H···N10 2.15 Å; hydrogen bond O12-H···O8 1.97 Å, 0.0
2: C1-O2-C3-O4 0°; O2-C3-C5-N6 -175°; C3-C5-N6-C7 72°; C5-N6-C7-O8 13°; N6-C7-C9-N10 31°; hydrogen bond N6-H···N10 2.16 Å, 0.2
3: C1-O2-C3-O4 0°; O2-C3-C5-N6 179°; C3-C5-N6-C7 -175°; C5-N6-C7-O8 1°; N6-C7-C9-N10 -4°; hydrogen bond O12-H···O8 1.96 Å, 5.5
4: C1-O2-C3-O4 2°; O2-C3-C5-N6 1°; C3-C5-N6-C7 81°; C5-N6-C7-O8 7°; N6-C7-C9-N10 26°, 16.4